**Reaction thermochemistry (calculated, gas phase, 298.15 K, from a machine-learned potential, ±0.7 kcal/mol)**

| reaction | ΔH (kcal/mol) | ΔG (kcal/mol) |
| --- | --- | --- |
| O=C(C=CCF)CCc1ccccc1 + C (methane) -> CCC(=O)C=CCF + Cc1ccccc1 (toluene) | 2.7 | -0.5 |
| O=CC(O)C(O)CO + C#N (hydrogen cyanide) -> N#CC(O)C(O)C(O)CO | -13.4 | -2.0 |
| N#CCC(O)C(O)C[N+](=O)[O-] + 3 [H][H] (hydrogen) -> N#CCC(O)C(O)CN + 2 O (water) | -105.4 | -101.9 |
| CC(C)CC(CN)=NO + ClCl (chlorine) -> CC(C)(Cl)CC(CN)=NO + Cl (hydrogen chloride) | -32.3 | -30.8 |
| Sc1ccnc(S)n1 + O[N+](=O)[O-] (nitric acid) -> O=[N+]([O-])c1cc(S)nc(S)n1 + O (water) | -26.0 | -24.6 |
| CC(=O)CC=CC(=O)CS(C)(=O)=O + [H][H] (hydrogen) -> CC(=O)CCCC(=O)CS(C)(=O)=O | -29.0 | -20.8 |
| C=CCN=CCC1CC1 + O (water) -> OCCCN=CCC1CC1 | -12.8 | -0.6 |
| OB(O)CC#COC(F)(F)F + C (methane) -> CB(O)O + CC#COC(F)(F)F | 3.3 | -0.3 |
| CCC1CCCC1C(C)(C)C + ClCl (chlorine) -> CC(C)(C)C1CCCC1CCCl + Cl (hydrogen chloride) | -29.6 | -28.8 |
| CSc1cccc(CC2CO2)c1 + OO (hydrogen peroxide) -> CS(=O)c1cccc(CC2CO2)c1 + O (water) | -50.8 | -49.3 |
| CSC1CCC(Cc2ccccc2)CNC1 + OO (hydrogen peroxide) -> CS(=O)C1CCC(Cc2ccccc2)CNC1 + O (water) | -52.6 | -51.0 |
| C#CC(O)C(O)C=O + C (methane) -> C#CC(C)O + O=CCO | 6.0 | 3.4 |